## Computed isomers (isolated molecules, 298.15 K)

### C8H8FNO4S (±0.7 kcal/mol)

isomer,enthalpy above the lowest of these (kcal/mol)
O=[N+]([O-])c1occc1O[C@H]1CC[C@@]1(F)S,118.9
O=C(O)CNS(=O)(=O)c1cccc(F)c1,4.5
O=C(O)c1cccc(S(=O)(=O)NCF)c1,0.0

### C12H21BrCl2N2O4SSi (±0.3 kcal/mol)

isomer,enthalpy above the lowest of these (kcal/mol)
CC(C)(C[Si@](C)(CCO)c1c([C@@H](O)Br)[nH]c(Cl)c1Cl)S(N)(=O)=O,1.7
CC(C)(C[Si@](C)(CCO)c1c([C@H](O)Br)[nH]c(Cl)c1Cl)S(N)(=O)=O,0.0

### C5H8F4O2 (±0.5 kcal/mol)

isomer,enthalpy above the lowest of these (kcal/mol)
O[C@@H](CCF)[C@@H](O)C(F)(F)F,3.3
O[C@@H](CC(F)(F)F)[C@H](O)CF,0.0

### C4H2ClF3 (±0.4 kcal/mol)

isomer,enthalpy above the lowest of these (kcal/mol)
FC(F)(F)C1=C[C@H]1Cl,11.0
FC(F)(F)[C@H]1C=C1Cl,9.8
FC(F)(F)C#CCCl,0.0

### C7H8ClNO (±0.5 kcal/mol)

isomer,enthalpy above the lowest of these (kcal/mol)
C#CC[C@H]1NC(=O)[C@@H]1CCl,42.7
CC#C[C@H]1NC(=O)[C@H]1CCl,41.6
ClCOCc1ccncc1,13.0
N#C[C@H]1CC[C@H](CCl)C1=O,4.2
N#CC[C@H]1CC[C@@H](Cl)C1=O,3.3
N#C[C@H]1CCC(=O)[C@H](Cl)C1,0.7
N#C[C@H]1C[C@H](Cl)CCC1=O,0.3
O[C@H](Cl)Cc1ccncc1,0.0

### C11H18O3 (±0.2 kcal/mol)

isomer,enthalpy above the lowest of these (kcal/mol)
C=C[C@H](OC(=O)CC(C)(C)C)[C@@H]1CO1,0.6
C=C[C@H](OC(=O)CC(C)(C)C)[C@H]1CO1,0.0

### C8H14N2O3S2 (±0.2 kcal/mol)

isomer,enthalpy above the lowest of these (kcal/mol)
CN(C)[C@]1(C#N)C[C@@H](S(C)(=O)=O)OCS1,0.2
CN(C)[C@]1(C#N)C[C@H](S(C)(=O)=O)OCS1,0.0

### C8H12N2O (±0.5 kcal/mol)

isomer,enthalpy above the lowest of these (kcal/mol)
N#C[C@](N)(CC1CC1)[C@@H]1CO1,48.9
CN(C)c1coc(C2CC2)n1,29.7
N#C[C@@H]1CC[C@H](/C=N/O)CC1,28.7
CCOc1cnncc1CC,24.6
CC(C)[C@H]1NC(=O)[C@@H]1CC#N,0.0